Bond lengths and angles, calculated (isolated molecules, atoms numbered as in the SMILES, hydrogens last)

C=C(C)CC#CC=O

bond: length (Å)
C1=C2: 1.332
C2-C3: 1.499
C2-C4: 1.511
C4-C5: 1.456
C5#C6: 1.209
C6-C7: 1.444
C7=O8: 1.210

angle: value (degrees)
C1-C2-C3: 122.9
C1-C2-C4: 123.2
C3-C2-C4: 113.9
C2-C4-C5: 115.6
C4-C5-C6: 178.6
C5-C6-C7: 177.7
C6-C7-O8: 123.7

O=C(O)CN(C(=O)O)c1cccs1

bond: length (Å)
O1=C2: 1.200
C2-O3: 1.344
C2-C4: 1.514
C4-N5: 1.442
N5-C6: 1.368
C6=O7: 1.209
C6-O8: 1.344
N5-C9: 1.409
C9:C10: 1.366
C10:C11: 1.421
C11:C12: 1.367
C12:S13: 1.709
S13:C9: 1.725

angle: value (degrees)
O1-C2-O3: 123.8
O1-C2-C4: 125.8
O3-C2-C4: 110.4
C2-C4-N5: 112.3
C4-N5-C6: 116.4
C4-N5-C9: 119.4
C6-N5-C9: 122.7
N5-C6-O7: 123.9
N5-C6-O8: 112.1
O7-C6-O8: 124.0
N5-C9-C10: 127.9
N5-C9-S13: 120.2
C10-C9-S13: 111.9
C9-C10-C11: 112.0